Calculated bond dissociation enthalpy by substituent (gas phase, 298.15 K, ±1.9 kJ/mol)

substituent,molecule,product,bond dissociation enthalpy (kJ/mol)
mercapto,Sc1cncc(Cl)c1,Sc1[c]c(Cl)cnc1 + [H],478.5
chloro,Clc1cncc(Cl)c1,Clc1[c]c(Cl)cnc1 + [H],484.7
cyclopropyl,Clc1cncc(C2CC2)c1,Clc1[c]c(C2CC2)cnc1 + [H],472.6
benzyl,Clc1cncc(Cc2ccccc2)c1,Clc1[c]c(Cc2ccccc2)cnc1 + [H],477.4
formyl,O=Cc1cncc(Cl)c1,O=Cc1[c]c(Cl)cnc1 + [H],486.7
nitro,O=[N+]([O-])c1cncc(Cl)c1,O=[N+]([O-])c1[c]c(Cl)cnc1 + [H],490.3
aminomethyl,NCc1cncc(Cl)c1,NCc1[c]c(Cl)cnc1 + [H],477.4
H,Clc1cccnc1,Clc1[c]ccnc1 + [H],476.5
trifluoromethyl,FC(F)(F)c1cncc(Cl)c1,FC(F)(F)c1[c]c(Cl)cnc1 + [H],483.0
methylsulfonyl,CS(=O)(=O)c1cncc(Cl)c1,CS(=O)(=O)c1[c]c(Cl)cnc1 + [H],483.8
carboxy,O=C(O)c1cncc(Cl)c1,O=C(O)c1[c]c(Cl)cnc1 + [H],482.8
methyl,Cc1cncc(Cl)c1,Cc1[c]c(Cl)cnc1 + [H],475.3

substituent,molecule,product,bond dissociation enthalpy (kJ/mol)
bromo,NC(Br)C(=O)NCC1CC1,N[CH]Br + O=[C]NCC1CC1,353.9
dimethylamino,CN(C)C(N)C(=O)NCC1CC1,CN(C)[CH]N + O=[C]NCC1CC1,347.4
mercapto,NC(S)C(=O)NCC1CC1,N[CH]S + O=[C]NCC1CC1,331.2
methylthio,CSC(N)C(=O)NCC1CC1,CS[CH]N + O=[C]NCC1CC1,332.3
ethynyl,C#CC(N)C(=O)NCC1CC1,C#C[CH]N + O=[C]NCC1CC1,289.6
isopropyl,CC(C)C(N)C(=O)NCC1CC1,CC(C)[CH]N + O=[C]NCC1CC1,345.5
formyl,NC(C=O)C(=O)NCC1CC1,N[CH]C=O + O=[C]NCC1CC1,277.4
trifluoromethyl,NC(C(=O)NCC1CC1)C(F)(F)F,N[CH]C(F)(F)F + O=[C]NCC1CC1,328.5
nitro,NC(C(=O)NCC1CC1)[N+](=O)[O-],N[CH][N+](=O)[O-] + O=[C]NCC1CC1,300.5
4-methoxyphenyl,COc1ccc(C(N)C(=O)NCC2CC2)cc1,COc1ccc([CH]N)cc1 + O=[C]NCC1CC1,300.6
cyclopropyl,NC(C(=O)NCC1CC1)C1CC1,N[CH]C1CC1 + O=[C]NCC1CC1,340.2
4-nitrophenyl,NC(C(=O)NCC1CC1)c1ccc([N+](=O)[O-])cc1,N[CH]c1ccc([N+](=O)[O-])cc1 + O=[C]NCC1CC1,280.0

substituent,molecule,product,bond dissociation enthalpy (kJ/mol)
methyl,CCC(=O)C(O)S,[CH2]C + O=[C]C(O)S,367.8
trifluoromethoxy,O=C(COC(F)(F)F)C(O)S,O=[C]C(O)S + [CH2]OC(F)(F)F,352.2
phenyl,O=C(Cc1ccccc1)C(O)S,O=[C]C(O)S + [CH2]c1ccccc1,317.5
chloromethyl,O=C(CCCl)C(O)S,O=[C]C(O)S + [CH2]CCl,362.4
silyl,O=C(C[SiH3])C(O)S,O=[C]C(O)S + [CH2][SiH3],365.0
carbamoyl,NC(=O)CC(=O)C(O)S,[CH2]C(N)=O + O=[C]C(O)S,349.8
H,CC(=O)C(O)S,[CH3] + O=[C]C(O)S,370.8